Calculated electron affinities of radicals (gas phase, 298.15 K, machine-learned potential, ±2 kJ/mol):

radical: anion | electron affinity (kJ/mol)
[C]#Cc1nc([N+](=O)[O-])cs1: [C-]#Cc1nc([N+](=O)[O-])cs1 | 399.0